**Bonds broken and formed, calculated (isolated molecules, 298.15 K, bond dissociation enthalpies in kcal/mol, from a machine-learned potential, ±0.5 kcal/mol)**

CC(C)C1CCC(c2ccccc2)CC1 + C (methane) → CC1CCC(c2ccccc2)CC1 + CCC (propane)
Broken: C-C in CC(C)C1CCC(c2ccccc2)CC1 85.6, C-H in C (methane) 104.7
Formed: C-C in CC1CCC(c2ccccc2)CC1 89.4, C-H in CCC (propane) 98.4
ΔH = 190.3 - 187.8 = 2.5 kcal/mol

CC1CCC(C(C)C)CC1 + BrBr (bromine) → CBr (bromomethane) + CC(C)C1CCC(Br)CC1
Broken: C-C in CC1CCC(C(C)C)CC1 89.4, Br-Br in BrBr (bromine) 46.0
Formed: C-Br in CBr (bromomethane) 70.2, C-Br in CC(C)C1CCC(Br)CC1 72.6
ΔH = 135.4 - 142.8 = -7.4 kcal/mol

CC1CCC(CN)CC1 + [H][H] (hydrogen) → C (methane) + NCC1CCCCC1 (aminomethylcyclohexane)
Broken: C-C in CC1CCC(CN)CC1 89.4, H-H in [H][H] (hydrogen) 104.1
Formed: C-H in C (methane) 104.7, C-H in NCC1CCCCC1 (aminomethylcyclohexane) 99.1
ΔH = 193.5 - 203.8 = -10.3 kcal/mol